## Calculated bonds broken and formed (gas phase, 298.15 K, bond dissociation enthalpies in kJ/mol, ±2 kJ/mol)

CC#CNC(=O)Nc1ccncc1 + bromine, BrBr → CC#CBr + O=C(NBr)Nc1ccncc1: ΔH 91.4 kJ/mol
  broken: C-N in CC#CNC(=O)Nc1ccncc1 514.4, Br-Br in bromine, BrBr 192.5
  formed: C-Br in CC#CBr 399.8, N-Br in O=C(NBr)Nc1ccncc1 215.7

CC(=O)CNC(=O)NCC#N + hydrogen chloride, Cl → CC(=O)CNC(=O)NCCl + hydrogen cyanide, C#N: ΔH 35.0 kJ/mol
  broken: C-C in CC(=O)CNC(=O)NCC#N 464.8, Cl-H in hydrogen chloride, Cl 431.1
  formed: C-Cl in CC(=O)CNC(=O)NCCl 332.6, C-H in hydrogen cyanide, C#N 528.3

CC(=O)CNC(=O)NCCO + hydrogen, [H][H] → CC(=O)CN + O=CNCCO: ΔH 17.6 kJ/mol
  broken: N-C in CC(=O)CNC(=O)NCCO 399.2, H-H in hydrogen, [H][H] 435.4
  formed: N-H in CC(=O)CN 419.7, C-H in O=CNCCO 397.3

CC(=O)CNC(=O)NCN + methane, C → ethylamine, CCN + CC(=O)CNC(N)=O: ΔH 2.6 kJ/mol
  broken: C-N in CC(=O)CNC(=O)NCN 362.8, C-H in methane, C 438.0
  formed: C-C in ethylamine, CCN 345.1, N-H in CC(=O)CNC(N)=O 453.1